Conformers of C[C@@H](CP(C)C)[C@@H]1[C@@H](C#N)C[C@@H]1C=O, calculated (isolated molecules, atoms numbered as in the SMILES, hydrogens last, ±0.1 kcal/mol):

| conformer | shape | relative energy (kcal/mol) |
| --- | --- | --- |
| 1 | C1-C2-C3-P4 -68°; C2-C3-P4-C5 -78°; C1-C2-C7-C8 173°; C11-C12-C13-O14 -11° | 0.00 |
| 2 | C1-C2-C3-P4 -153°; C2-C3-P4-C5 -175°; C1-C2-C7-C8 177°; C11-C12-C13-O14 -8° | 0.54 |
| 3 | C1-C2-C3-P4 -60°; C2-C3-P4-C5 -164°; C1-C2-C7-C8 175°; C11-C12-C13-O14 -9° | 0.74 |
| 4 | C1-C2-C3-P4 -152°; C2-C3-P4-C5 -173°; C1-C2-C7-C8 176°; C11-C12-C13-O14 147° | 1.14 |